# Heats of reaction (computed, isolated molecules, 298.15 K, machine-learned potential, ±3 kJ/mol)

reaction	type	heat of reaction (kJ/mol)	ΔG (kJ/mol)	log10 K
CC(C)(C)C=CO[Si](C)(C)C + C (methane) -> CC (ethane) + CC(C)C=CO[Si](C)(C)C	exchange of groups with methane	17	9	-1.6
CC(C)(C)C=CO[Si](C)(C)C + ClCl (chlorine) -> CC(C)(C)C=CO[Si](C)(C)CCl + Cl (hydrogen chloride)	chlorination of a saturated carbon	-106	-103	18.1
CC(C)(C)C=CO[Si](C)(C)C + Cl (hydrogen chloride) -> CC(C)(C)CC(Cl)O[Si](C)(C)C	addition of hydrogen chloride to the C=C bond	-70	-22	3.9
CC(C)(C)C=CO[Si](C)(C)C + Br (hydrogen bromide) -> CC(C)(C)CC(Br)O[Si](C)(C)C	addition of hydrogen bromide to the C=C bond	-74	-26	4.5
CC(C)(C)C=CO[Si](C)(C)C + C=CC=C (1,3-butadiene) -> CC(C)(C)C1CC=CCC1O[Si](C)(C)C	Diels-Alder reaction with 1,3-butadiene	-152	-85	15.0
CC(C)(C)C=CO[Si](C)(C)C + O (water) -> CC(C)(C)C(O)CO[Si](C)(C)C	addition of water to the C=C bond	-39	9	-1.6
CC(C)(C)C=CO[Si](C)(C)C + O (water) -> CC(C)(C)CC(O)O[Si](C)(C)C	addition of water to the C=C bond	-64	-14	2.5
CC(C)(C)C=CO[Si](C)(C)C + C (methane) -> C=CO[Si](C)(C)C + CC(C)(C)C (neopentane)	exchange of groups with methane	11	6	-1.1
CC(=O)ON=CCC(=O)O + ClCl (chlorine) -> O=C(O)CC=NOC(=O)CCl + Cl (hydrogen chloride)	chlorination of a saturated carbon	-95	-91	16.0
CC(=O)ON=CCC(=O)O + C (methane) -> CCC=NOC(C)=O + O=CO (formic acid)	exchange of groups with methane	35	26	-4.6
CC(=O)ON=CCC(=O)O + [H][H] (hydrogen) -> CC(=O)ONCCC(=O)O	hydrogenation of the C=N bond	-87	-48	8.4
CC(=O)ON=CCC(=O)O + ClCl (chlorine) -> CC(=O)ON=CC(Cl)C(=O)O + Cl (hydrogen chloride)	chlorination of a saturated carbon	-94	-95	16.6
CC(=O)ON=CCC(=O)O -> CC=NOC(C)=O + O=C=O (carbon dioxide)	loss of carbon dioxide	-36	-81	14.1
CC(=O)ON=CCC(=O)O + CO (methanol) -> COC(=O)CC=NOC(C)=O + O (water)	esterification with methanol	-19	-17	2.9
CC(=O)ON=CCC(=O)O + CN (methylamine) -> CNC(=O)CC=NOC(C)=O + O (water)	condensation of the acid with methylamine	-33	-29	5.1
CC(C)(C)c1ccc2cccc(S)c2c1 + C (methane) -> CC(C)C (isobutane) + Cc1ccc2cccc(S)c2c1	exchange of groups with methane	14	3	-0.5
CC(C)(C)c1ccc2cccc(S)c2c1 + O[N+](=O)[O-] (nitric acid) -> CC(C)(C)c1cc([N+](=O)[O-])c2cccc(S)c2c1 + O (water)	nitration of the aromatic ring with nitric acid	-113	-107	18.7
CC(C)(C)c1ccc2cccc(S)c2c1 + O[N+](=O)[O-] (nitric acid) -> CC(C)(C)c1ccc2c([N+](=O)[O-])ccc(S)c2c1 + O (water)	nitration of the aromatic ring with nitric acid	-112	-105	18.5
CC(C)(C)c1ccc2cccc(S)c2c1 + ClCl (chlorine) -> CC(C)(C)c1ccc2cccc(S)c2c1Cl + Cl (hydrogen chloride)	chlorination of the aromatic ring	-58	-54	9.4
CC(C)(C)c1ccc2cccc(S)c2c1 + ClCl (chlorine) -> CC(C)(C)c1ccc2c(Cl)ccc(S)c2c1 + Cl (hydrogen chloride)	chlorination of the aromatic ring	-122	-120	21.0
CC(C)(C)c1ccc2cccc(S)c2c1 + ClCl (chlorine) -> CC(C)(CCl)c1ccc2cccc(S)c2c1 + Cl (hydrogen chloride)	chlorination of a saturated carbon	-119	-115	20.2